Tautomers (computed, isolated molecules, 298.15 K, ±0.4 kcal/mol):

| tautomer A | tautomer B | ΔH (A to B) (kcal/mol) | ΔG (A to B) (kcal/mol) |
| --- | --- | --- | --- |
| N=C(CCO)C1CO1 | NC(CCO)=C1CO1 | 16.5 | 15.8 |
| N=C(CCO)C1CO1 | NC(=CCO)C1CO1 | 4.4 | 4.1 |